## Calculated heats of reaction (isolated molecules, 298.15 K, ±1.8 to 4 kJ/mol)

reaction	type	ΔH (kJ/mol)
CC(N)(C#N)c1ccc(F)cc1 + chlorine, ClCl ⇌ CC(N)(C#N)c1ccc(F)c(Cl)c1 + hydrogen chloride, Cl	chlorination of the aromatic ring	-111
CC(N)(C#N)c1ccc(F)cc1 + water, O ⇌ CC(N)(C(N)=O)c1ccc(F)cc1	addition of water to the C≡N bond	-82
CC(N)(C#N)c1ccc(F)cc1 + chlorine, ClCl ⇌ CC(N)(C#N)c1ccc(F)cc1Cl + hydrogen chloride, Cl	chlorination of the aromatic ring	-105
CC(N)(C#N)c1ccc(F)cc1 + methane, C ⇌ acetonitrile, CC#N + CC(N)c1ccc(F)cc1	exchange of groups with methane	7
CC(N)(C#N)c1ccc(F)cc1 + methane, C ⇌ ethane, CC + N#CC(N)c1ccc(F)cc1	exchange of groups with methane	34
CC(N)(C#N)c1ccc(F)cc1 + nitric acid, O[N+](=O)[O-] ⇌ CC(N)(C#N)c1ccc(F)c([N+](=O)[O-])c1 + water, O	nitration of the aromatic ring with nitric acid	-95
CC(N)(C#N)c1ccc(F)cc1 + nitric acid, O[N+](=O)[O-] ⇌ CC(N)(C#N)c1ccc(F)cc1[N+](=O)[O-] + water, O	nitration of the aromatic ring with nitric acid	-94
CC(N)(C#N)c1ccc(F)cc1 + chlorine, ClCl ⇌ N#CC(N)(CCl)c1ccc(F)cc1 + hydrogen chloride, Cl	chlorination of a saturated carbon	-113
CC(N)(C#N)c1ccc([N+](=O)[O-])cc1 + nitric acid, O[N+](=O)[O-] ⇌ CC(N)(C#N)c1ccc([N+](=O)[O-])cc1[N+](=O)[O-] + water, O	nitration of the aromatic ring with nitric acid	-88
CC(N)(C#N)c1ccc([N+](=O)[O-])cc1 + 3 hydrogen, [H][H] ⇌ CC(N)(C#N)c1ccc(N)cc1 + 2 water, O	reduction of the nitro group with hydrogen	-462
CC(N)(C#N)c1ccc([N+](=O)[O-])cc1 + methane, C ⇌ acetonitrile, CC#N + CC(N)c1ccc([N+](=O)[O-])cc1	exchange of groups with methane	3
CC(N)(C#N)c1ccc([N+](=O)[O-])cc1 + chlorine, ClCl ⇌ N#CC(N)(CCl)c1ccc([N+](=O)[O-])cc1 + hydrogen chloride, Cl	chlorination of a saturated carbon	-111
CC(N)(C#N)c1ccc([N+](=O)[O-])cc1 + methane, C ⇌ ethane, CC + N#CC(N)c1ccc([N+](=O)[O-])cc1	exchange of groups with methane	28
CC(N)(C#N)c1ccc([N+](=O)[O-])cc1 + nitric acid, O[N+](=O)[O-] ⇌ CC(N)(C#N)c1ccc([N+](=O)[O-])c([N+](=O)[O-])c1 + water, O	nitration of the aromatic ring with nitric acid	-76
CC(N)(C#N)c1ccc([N+](=O)[O-])cc1 + water, O ⇌ CC(N)(C(N)=O)c1ccc([N+](=O)[O-])cc1	addition of water to the C≡N bond	-85
CC(N)(C#N)c1ccc([N+](=O)[O-])cc1 + chlorine, ClCl ⇌ CC(N)(C#N)c1ccc([N+](=O)[O-])cc1Cl + hydrogen chloride, Cl	chlorination of the aromatic ring	-98
CC(N)(C#N)c1cccs1 + chlorine, ClCl ⇌ CC(N)(C#N)c1ccc(Cl)s1 + hydrogen chloride, Cl	chlorination of the aromatic ring	-100
CC(N)(C#N)c1cccs1 + water, O ⇌ CC(N)(C(N)=O)c1cccs1	addition of water to the C≡N bond	-85
CC(N)(C#N)c1cccs1 + chlorine, ClCl ⇌ N#CC(N)(CCl)c1cccs1 + hydrogen chloride, Cl	chlorination of a saturated carbon	-114
CC(N)(C#N)c1cccs1 + nitric acid, O[N+](=O)[O-] ⇌ CC(N)(C#N)c1ccc([N+](=O)[O-])s1 + water, O	nitration of the aromatic ring with nitric acid	-109
CC(N)(C#N)c1cccs1 + methane, C ⇌ acetonitrile, CC#N + CC(N)c1cccs1	exchange of groups with methane	6
CC(N)(C#N)c1cccs1 + methane, C ⇌ CC(N)C#N + 2-methylthiophene, Cc1cccs1	exchange of groups with methane	17
CC(N)(C#N)c1cccs1 + nitric acid, O[N+](=O)[O-] ⇌ CC(N)(C#N)c1sccc1[N+](=O)[O-] + water, O	nitration of the aromatic ring with nitric acid	-105
CC(N)(C#N)c1cccs1 + chlorine, ClCl ⇌ CC(N)(C#N)c1cc(Cl)cs1 + hydrogen chloride, Cl	chlorination of the aromatic ring	-114
CC(N)(Cl)C#N + water, O ⇌ CC(N)(Cl)C(N)=O	addition of water to the C≡N bond	-96
CC(N)(Cl)C#N + water, O ⇌ CC(N)(O)C#N + hydrogen chloride, Cl	exchange of chlorine for hydroxyl	3
CC(N)(Cl)C#N ⇌ C=C(N)C#N + hydrogen chloride, Cl	loss of hydrogen chloride	46
CC(N)(Cl)C#N + methane, C ⇌ ethane, CC + N#CC(N)Cl	exchange of groups with methane	31
CC(N)(Cl)C#N + chlorine, ClCl ⇌ N#CC(N)(Cl)CCl + hydrogen chloride, Cl	chlorination of a saturated carbon	-105
CC(N)(Cl)C#N + methane, C ⇌ hydrogen cyanide, C#N + CC(C)(N)Cl	exchange of groups with methane	-2
CC(N)(N)C#N + chlorine, ClCl ⇌ N#CC(N)(N)CCl + hydrogen chloride, Cl	chlorination of a saturated carbon	-112
CC(N)(N)C#N + water, O ⇌ CC(N)(N)C(N)=O	addition of water to the C≡N bond	-96
CC(N)(N)C#N + methane, C ⇌ acetonitrile, CC#N + CC(N)N	exchange of groups with methane	7
CCC(C)(N)C#N + chlorine, ClCl ⇌ CCC(N)(C#N)CCl + hydrogen chloride, Cl	chlorination of a saturated carbon	-112
CCC(C)(N)C#N + methane, C ⇌ acetonitrile, CC#N + CCC(C)N	exchange of groups with methane	17
CCC(C)(N)C#N + water, O ⇌ CCC(C)(N)C(N)=O	addition of water to the C≡N bond	-82
CCC(C)(N)C#N + chlorine, ClCl ⇌ CC(Cl)C(C)(N)C#N + hydrogen chloride, Cl	chlorination of a saturated carbon	-124
CCC(N)(C#N)CCC(C)=O + methylamine, CN ⇌ CCC(N)(C#N)CCC(C)=NC + water, O	imine formation with methylamine	0
CCC(N)(C#N)CCC(C)=O + hydrogen, [H][H] ⇌ CCC(N)(C#N)CCC(C)O	hydrogenation of the C=O bond	-53
CCC(N)(C#N)CCC(C)=O + methane, C ⇌ hydrogen cyanide, C#N + CCC(C)(N)CCC(C)=O	exchange of groups with methane	38
CCC(N)(C#N)CCC(C)=O + chlorine, ClCl ⇌ CC(=O)CCC(N)(C#N)CCCl + hydrogen chloride, Cl	chlorination of a saturated carbon	-107
CCC(N)(C#N)CCC(C)=O + hydrogen cyanide, C#N ⇌ CCC(N)(C#N)CCC(C)(O)C#N	addition of hydrogen cyanide to the carbonyl group	-38
CCC(N)(C#N)CCC(C)=O + methane, C ⇌ acetone, CC(C)=O + CCC(N)(C#N)CC	exchange of groups with methane	14
CCC(N)(C#N)CCC(C)=O + hydroxylamine, NO ⇌ CCC(N)(C#N)CCC(C)=NO + water, O	oxime formation	-41
CCC(N)(C#N)CCC(C)=O + methanol, CO ⇌ CCC(N)(C#N)CCC(C)(O)OC	addition of methanol to the carbonyl group	-30
CCC(N)(C#N)CCN + chlorine, ClCl ⇌ CCC(N)(C#N)CC(N)Cl + hydrogen chloride, Cl	chlorination of a saturated carbon	-133
CCC(N)(C#N)CCN + chlorine, ClCl ⇌ CC(Cl)C(N)(C#N)CCN + hydrogen chloride, Cl	chlorination of a saturated carbon	-125
CCC(N)(C#N)CCN + methane, C ⇌ propane, CCC + N#CC(N)CCN	exchange of groups with methane	25
CCC(N)(C#N)CCN + methane, C ⇌ CCC(C)(N)C#N + ethylamine, CCN	exchange of groups with methane	14
CCC(N)(C#N)CCN + water, O ⇌ CCC(N)(CCN)C(N)=O	addition of water to the C≡N bond	-85